# Conformers (computed, gas phase, atoms numbered as in the SMILES, hydrogens last, ±0.1 kcal/mol)

## NS(=O)(=O)c1nc[nH]n1

conformer	shape	energy above the lowest (kcal/mol)
1	H10-N1-S2-O3 51°; N1-S2-C5-N6 38°	0.00
2	H10-N1-S2-O3 -179°; N1-S2-C5-N6 175°	0.30
3	H10-N1-S2-O3 129°; N1-S2-C5-N6 -62°	1.03

## NS(=O)(=O)c1ncc(C(=O)CO[C@]23OCO[C@H]2CCS3)o1

conformer	shape	energy above the lowest (kcal/mol)
1	H22-N1-S2-O3 -175°; N1-S2-C5-N6 159°; C7-C8-C9-O10 12°; C8-C9-C11-O12 22°; C9-C11-O12-C13 78°; hydrogen bond N1-H···O16 2.04 Å	0.00
2	H22-N1-S2-O3 -179°; N1-S2-C5-N6 3°; C7-C8-C9-O10 1°; C8-C9-C11-O12 -175°; C9-C11-O12-C13 93°	0.38
3	H22-N1-S2-O3 136°; N1-S2-C5-N6 -102°; C7-C8-C9-O10 4°; C8-C9-C11-O12 -136°; C9-C11-O12-C13 79°	0.97
4	H22-N1-S2-O3 139°; N1-S2-C5-N6 105°; C7-C8-C9-O10 -5°; C8-C9-C11-O12 -31°; C9-C11-O12-C13 -88°	1.59
5	H22-N1-S2-O3 1°; N1-S2-C5-N6 -119°; C7-C8-C9-O10 175°; C8-C9-C11-O12 -24°; C9-C11-O12-C13 172°	1.84

## NS(=O)(=O)c1ncc(C(=O)OC2CC2)o1

conformer	shape	energy above the lowest (kcal/mol)
1	H16-N1-S2-O3 179°; N1-S2-C5-N6 0°; C7-C8-C9-O10 0°; C8-C9-O11-C12 -178°; C9-O11-C12-C13 94°	0.00
2	H16-N1-S2-O3 179°; N1-S2-C5-N6 0°; C7-C8-C9-O10 -180°; C8-C9-O11-C12 179°; C9-O11-C12-C13 -91°	0.51
3	H16-N1-S2-O3 -178°; N1-S2-C5-N6 92°; C7-C8-C9-O10 0°; C8-C9-O11-C12 -179°; C9-O11-C12-C13 94°	1.78
4	H16-N1-S2-O3 -44°; N1-S2-C5-N6 -99°; C7-C8-C9-O10 -1°; C8-C9-O11-C12 178°; C9-O11-C12-C13 -95°	1.79
5	H16-N1-S2-O3 44°; N1-S2-C5-N6 176°; C7-C8-C9-O10 -180°; C8-C9-O11-C12 179°; C9-O11-C12-C13 -90°	2.23

## NS(=O)(=O)c1ncc(NS(=O)(=O)c2cnncn2)s1

conformer	shape	energy above the lowest (kcal/mol)
1	H20-N1-S2-O3 178°; N1-S2-C5-N6 -41°; C7-C8-N9-S10 79°; C8-N9-S10-O11 179°; N9-S10-C13-C14 -141°	0.00
2	H20-N1-S2-O3 179°; N1-S2-C5-N6 -49°; C7-C8-N9-S10 109°; C8-N9-S10-O11 -175°; N9-S10-C13-C14 133°	0.56
3	H20-N1-S2-O3 45°; N1-S2-C5-N6 -47°; C7-C8-N9-S10 86°; C8-N9-S10-O11 13°; N9-S10-C13-C14 -129°	2.29
4	H20-N1-S2-O3 139°; N1-S2-C5-N6 67°; C7-C8-N9-S10 -82°; C8-N9-S10-O11 -12°; N9-S10-C13-C14 132°	3.58

## NS(=O)(=O)c1ncc([N+](=O)[O-])o1

conformer	shape	energy above the lowest (kcal/mol)
1	H13-N1-S2-O3 -44°; N1-S2-C5-N6 4°; C7-C8-N9-O10 179°	0.00
2	H13-N1-S2-O3 -177°; N1-S2-C5-N6 120°; C7-C8-N9-O10 2°	1.38
3	H13-N1-S2-O3 -2°; N1-S2-C5-N6 -180°; C7-C8-N9-O10 -180°	2.36

## NS(=O)(=O)c1ncc2cc(NO)cc(F)c2n1

conformer	shape	energy above the lowest (kcal/mol)
1	H18-N1-S2-O3 -49°; N1-S2-C5-N6 179°; C9-C10-N11-O12 -20°; C10-N11-O12-H23 123°	0.00
2	H18-N1-S2-O3 179°; N1-S2-C5-N6 173°; C9-C10-N11-O12 -153°; C10-N11-O12-H23 -125°	0.72
3	H18-N1-S2-O3 -8°; N1-S2-C5-N6 170°; C9-C10-N11-O12 19°; C10-N11-O12-H23 -122°	2.45
4	H18-N1-S2-O3 -137°; N1-S2-C5-N6 -178°; C9-C10-N11-O12 152°; C10-N11-O12-H23 125°	3.17
5	H18-N1-S2-O3 -136°; N1-S2-C5-N6 0°; C9-C10-N11-O12 -19°; C10-N11-O12-H23 122°	3.66